# Geometry and vibrations (computed, gas phase, Å, at the energy minimum)

## Nc1ccc(CO/C=C/C2CC2)cc1, C12H15NO

29
C12H15NO
C 3.6588 -0.9563 1.7174
H 0.7247 0.8911 -0.5237
C -2.4013 1.4277 0.3439
H 4.6784 -0.8878 -0.2477
H 4.6461 -2.9086 2.1018
C 4.8398 -1.1174 0.7949
N -5.2907 1.2739 -1.9521
H -0.9903 -0.2146 -2.2429
C -0.0489 0.5568 0.1748
H -2.1727 1.7956 1.3359
C 1.3371 -1.2022 0.9053
C -1.7408 0.3032 -1.6600
C 2.3794 -0.4172 1.1952
C -3.0104 0.4808 -2.1849
H 3.5402 -2.9066 0.6583
H 0.0746 1.1089 1.1105
C -1.4168 0.7721 -0.3871
O 0.1273 -0.8360 0.4171
H -5.8097 2.0465 -1.5702
H -4.4294 2.1288 0.4104
H -5.3478 1.2549 -2.9563
H 3.9144 -0.6357 2.7197
C -3.9952 1.1451 -1.4475
H 5.8205 -0.8767 1.1754
C 4.1393 -2.3294 1.3457
C -3.6759 1.6185 -0.1756
H -3.2478 0.1027 -3.1711
H 2.3193 0.6553 1.0658
H 1.3779 -2.2732 1.0469

Harmonic vibrations (cm^-1): 9, 31, 55, 72, 115, 149, 189, 217, 280, 290, 321, 376, 407, 416, 426, 456, 508, 536, 616, 648, 652, 729, 784, 810, 818, 828, 830, 836, 854, 875, 925, 949, 967, 972, 994, 1020, 1035, 1037, 1051, 1080, 1099, 1125, 1142, 1144, 1197, 1204, 1224, 1236, 1250, 1258, 1307, 1322, 1344, 1356, 1358, 1408, 1415, 1471, 1473, 1514, 1518, 1565, 1636, 1658, 1677, 1702, 3007, 3054, 3140, 3144, 3153, 3168, 3170, 3181, 3184, 3188, 3200, 3232, 3245, 3569, 3672
Zero-point energy: 646.4 kJ/mol
Entropy at 298.15 K (vibrations below 60 cm^-1 counted as 60): 485.1 J/(mol K)
Rotational constants (GHz): 3.119, 0.212, 0.207

## Nc1ccc(CO/C=C/Cl)cc1, C9H10ClNO

22
C9H10ClNO
C 2.1314 0.1899 -2.7570
H -1.6951 -2.3999 1.7619
H 2.1389 -0.4625 -0.2184
C 1.3678 0.2475 -0.5307
Cl 4.5861 0.6535 -3.6638
H 0.4206 -2.0509 0.5546
C -0.7675 1.1071 0.4656
H 1.8493 0.0190 -3.7855
C -1.9612 0.9190 1.1452
C -1.4359 -1.4135 1.3999
H -0.5127 2.0943 0.1023
C 3.3858 0.5082 -2.4279
C 0.1070 0.0466 0.2408
O 1.0868 0.0400 -1.9180
H 1.7535 1.2623 -0.3983
H -3.9176 0.2620 2.7009
H 3.7465 0.6933 -1.4318
C -2.3102 -0.3470 1.6212
C -0.2450 -1.2134 0.7184
N -3.5353 -0.5534 2.2534
H -3.5622 -1.3552 2.8600
H -2.6310 1.7533 1.3072

Harmonic vibrations (cm^-1): 22, 34, 54, 141, 166, 194, 286, 287, 318, 323, 397, 406, 416, 476, 522, 593, 625, 653, 732, 756, 813, 828, 837, 871, 907, 948, 949, 971, 990, 1010, 1035, 1098, 1144, 1197, 1211, 1253, 1256, 1281, 1311, 1340, 1349, 1358, 1412, 1475, 1518, 1566, 1636, 1658, 1670, 1677, 3013, 3062, 3170, 3171, 3186, 3188, 3214, 3253, 3573, 3677
Zero-point energy: 457.5 kJ/mol
Entropy at 298.15 K (vibrations below 60 cm^-1 counted as 60): 449.3 J/(mol K)
Rotational constants (GHz): 4.092, 0.243, 0.237

## Nc1ccc(CO/C=C/O)cc1, C9H11NO2

23
C9H11NO2
H -4.5160 -0.6527 -2.0475
C 1.0413 -0.2721 0.6676
H 0.9078 -0.8331 1.5981
C -1.2842 -0.2686 -2.3252
H 0.8338 -0.2268 -2.0359
H 2.6163 2.3194 1.9520
C -2.5413 -0.3151 -1.7195
H 1.8857 -0.7059 0.1223
C 2.4525 1.2702 1.7438
C -0.1330 -0.2656 -1.5509
C -1.4569 -0.3556 0.4380
N -3.7032 -0.2576 -2.4893
H -1.5314 -0.3880 1.5173
O 4.3905 0.5967 2.9725
H -3.5832 -0.3897 0.1571
C -0.2002 -0.3096 -0.1608
C -2.6149 -0.3580 -0.3253
O 1.3380 1.0845 0.9829
H -3.5963 -0.5927 -3.4318
H 4.4615 1.5454 3.1012
H -1.2126 -0.2303 -3.4046
C 3.2809 0.3307 2.2075
H 3.1648 -0.7252 2.0305

Harmonic vibrations (cm^-1): 19, 43, 60, 159, 166, 205, 278, 286, 317, 343, 367, 405, 409, 416, 499, 534, 612, 653, 663, 732, 790, 819, 828, 837, 878, 910, 950, 971, 990, 1013, 1035, 1099, 1122, 1144, 1195, 1201, 1252, 1256, 1288, 1308, 1341, 1348, 1357, 1402, 1414, 1474, 1521, 1566, 1636, 1658, 1677, 1719, 3001, 3046, 3169, 3170, 3184, 3185, 3188, 3246, 3570, 3674, 3834
Zero-point energy: 493.0 kJ/mol
Entropy at 298.15 K (vibrations below 60 cm^-1 counted as 60): 447.4 J/(mol K)
Rotational constants (GHz): 4.072, 0.328, 0.316

## Nc1ccc(CO/C=C\O)cc1, C9H11NO2

23
C9H11NO2
C -0.6481 -0.0975 1.2928
C -0.2776 -1.7738 -0.5448
C 3.1787 -1.8274 -1.0942
H -0.3789 -1.8371 -1.6313
H -1.9752 4.0803 0.6422
H -0.9964 1.3785 2.8066
N -1.9830 3.3427 1.3266
H 1.7971 -0.2314 -0.8405
H -0.2741 -0.8309 1.9952
C -1.1742 0.5482 -0.9490
C -1.5203 2.1138 0.8566
O 3.4615 -3.1504 -0.9522
C -1.5817 1.7992 -0.5001
H -1.2196 0.3246 -2.0074
C 2.0129 -1.2851 -0.7452
C -0.7096 -0.4184 -0.0641
H -1.9464 2.5357 -1.2043
H -1.5691 3.6404 2.1937
C -1.0442 1.1480 1.7500
H 3.9901 -1.2451 -1.4970
H 2.6760 -3.5593 -0.5717
H -0.8814 -2.5592 -0.0939
O 1.0634 -2.0959 -0.1680

Harmonic vibrations (cm^-1): 21, 36, 52, 126, 167, 203, 286, 309, 314, 395, 414, 418, 490, 499, 560, 592, 614, 650, 722, 744, 754, 783, 832, 847, 857, 882, 948, 973, 976, 1027, 1036, 1089, 1099, 1129, 1144, 1197, 1228, 1245, 1289, 1308, 1346, 1357, 1365, 1391, 1430, 1473, 1505, 1561, 1635, 1658, 1676, 1730, 3031, 3104, 3167, 3171, 3184, 3189, 3208, 3252, 3570, 3673, 3782
Zero-point energy: 494.8 kJ/mol
Entropy at 298.15 K (vibrations below 60 cm^-1 counted as 60): 444.0 J/(mol K)
Rotational constants (GHz): 2.628, 0.389, 0.387

## Nc1ccc(CO/C=C/[N+](=O)[O-])cc1, C9H10N2O3

24
C9H10N2O3
C -1.4023 0.6814 -0.1457
H -2.2403 -3.3551 -1.7574
H 0.3727 2.5561 0.2901
O 2.1023 1.5820 -0.2957
H -1.7230 1.4727 0.5213
C -0.1588 0.7616 -0.7633
C -2.2434 -0.4016 -0.3632
H 0.4642 0.8442 1.8737
C 1.5306 0.7228 1.8622
C 0.7348 1.9470 -0.5414
H -3.3831 -2.6891 -0.7475
C 0.2311 -0.2758 -1.6092
O 3.2534 -0.0718 3.1745
H -0.2779 -2.1647 -2.4811
C 2.3873 1.0168 0.8755
N 2.0500 0.1325 3.0693
O 1.2217 -0.1323 3.9339
H 1.1981 -0.2360 -2.0931
C -1.8468 -1.4431 -1.2027
C -0.5962 -1.3656 -1.8242
H 0.7956 2.5729 -1.4287
H 3.4389 0.8003 0.9917
N -2.7015 -2.5103 -1.4652
H -3.2074 -0.4450 0.1263

Harmonic vibrations (cm^-1): 28, 38, 51, 114, 148, 165, 193, 279, 294, 307, 354, 385, 409, 415, 488, 512, 539, 603, 611, 650, 723, 734, 776, 789, 809, 833, 843, 857, 947, 964, 976, 997, 1010, 1032, 1045, 1097, 1146, 1198, 1234, 1243, 1279, 1298, 1313, 1335, 1344, 1359, 1397, 1405, 1474, 1507, 1562, 1573, 1635, 1659, 1677, 1691, 3043, 3117, 3163, 3174, 3185, 3192, 3226, 3289, 3573, 3676
Zero-point energy: 490.4 kJ/mol
Entropy at 298.15 K (vibrations below 60 cm^-1 counted as 60): 469.4 J/(mol K)
Rotational constants (GHz): 1.105, 0.376, 0.324

## O=C(O)/C=C\OCC(=O)O, C5H6O5

16
C5H6O5
C -0.1740 1.4945 1.3249
O -2.2005 1.1607 2.4951
H 0.3563 -0.0445 -2.7495
H 1.2488 -3.2441 -1.8018
C 0.7268 -1.5584 -1.2077
C 0.3718 0.8502 -0.8617
O 0.5551 -1.9600 -0.0771
C -1.3240 0.6474 1.8558
C 0.4771 -0.1955 -1.6894
O 1.1446 -2.3673 -2.1936
O 0.6682 0.7628 0.4484
H 0.0951 1.8363 -1.2214
O -1.2846 -0.6536 1.5957
H -0.5923 2.3764 0.8396
H 0.4321 1.8085 2.1706
H -0.5006 -0.9135 1.0720

Harmonic vibrations (cm^-1): 51, 67, 98, 121, 189, 276, 315, 363, 393, 508, 558, 580, 623, 648, 750, 784, 822, 846, 882, 903, 966, 1017, 1072, 1150, 1184, 1248, 1252, 1315, 1352, 1369, 1385, 1464, 1487, 1697, 1776, 1835, 3071, 3143, 3149, 3239, 3522, 3768
Zero-point energy: 306.5 kJ/mol
Entropy at 298.15 K (vibrations below 60 cm^-1 counted as 60): 407.0 J/(mol K)
Rotational constants (GHz): 2.989, 0.762, 0.654